**Computed electron affinities of radicals (isolated molecules, 298.15 K, from a machine-learned potential, ±0.02 eV)**

radical: anion; electron affinity (eV)
[CH2]C(=O)C(=O)C(=O)C1CO1: [CH2-]C(=O)C(=O)C(=O)C1CO1; 2.868
CC(=O)C(=O)C(=O)[C]1CO1: CC(=O)C(=O)C(=O)[C-]1CO1; 2.431
[CH2]C(=O)C(=O)C(=O)Cc1ccccc1: [CH2-]C(=O)C(=O)C(=O)Cc1ccccc1; 2.865
CC(=O)C(=O)C(=O)[CH]c1ccccc1: CC(=O)C(=O)C(=O)[CH-]c1ccccc1; 2.828